Bonds broken and formed, computed (isolated molecules, 298.15 K, bond dissociation enthalpies in kJ/mol, machine-learned potential, ±2 kJ/mol):

CC(=O)CC(C)N=O + water (O) → CC(O)N=O + acetone (CC(C)=O)
Broken: C-C in CC(=O)CC(C)N=O 225, O-H in water (O) 496
Formed: C-O in CC(O)N=O 291, C-H in acetone (CC(C)=O) 403
ΔH = 721 - 694 = 27 kJ/mol